Calculated positions (bohr), displacements from the relaxed shape (bohr), forces (hartree/bohr, ±0.00018) and work on the way back, half of force times distance (hartree), distorted molecules. Atoms in the order of the SMILES, hydrogens last

NC(=O)/C=C/c1cccc(C(=O)O)c1

23
positions, displacements, forces, work
N -5.862 -1.500 6.276 0.000 0.000 0.000 0.0002 -0.0005 0.0000 0.0000
C -4.714 0.544 5.217 0.000 0.000 0.000 0.0000 0.0002 0.0000 0.0000
O -5.178 2.696 5.885 0.000 0.000 0.000 0.0001 -0.0002 -0.0001 0.0000
C -2.888 -0.080 3.175 0.000 0.000 0.000 -0.0002 -0.0001 0.0000 0.0000
C -1.639 1.782 2.007 0.000 0.000 0.000 -0.0005 0.0000 0.0006 0.0000
C 0.212 1.502 -0.025 0.000 0.000 0.000 0.0007 0.0001 -0.0008 0.0000
C 1.465 3.653 -0.917 0.000 0.000 0.000 0.0000 -0.0002 0.0001 0.0000
C 3.249 3.490 -2.838 0.000 0.000 0.000 -0.0005 -0.0006 0.0002 0.0000
C 3.811 1.167 -3.915 0.000 0.000 0.000 0.0013 -0.0003 -0.0014 0.0000
C 2.569 -0.992 -3.048 0.000 0.000 0.000 -0.0028 -0.0096 0.0008 0.0000
C 3.074 -3.532 -4.127 0.000 0.000 0.000 -0.0441 -0.0871 0.0284 0.0000
O 1.955 -5.646 -3.381 -0.102 -0.193 0.067 0.0573 0.1047 -0.0389 0.0143
O 4.817 -3.494 -5.982 0.000 0.000 0.000 -0.0111 -0.0054 0.0108 0.0000
C 0.788 -0.826 -1.126 0.000 0.000 0.000 -0.0011 0.0000 0.0012 0.0000
H -5.346 -3.268 5.840 0.000 0.000 0.000 -0.0002 0.0003 0.0000 0.0000
H -7.030 -1.210 7.740 0.000 0.000 0.000 0.0000 0.0001 0.0001 0.0000
H -2.614 -2.047 2.684 0.000 0.000 0.000 0.0001 0.0000 -0.0001 0.0000
H -2.039 3.688 2.646 0.000 0.000 0.000 0.0001 0.0000 -0.0001 0.0000
H 1.029 5.467 -0.081 0.000 0.000 0.000 0.0000 0.0002 0.0000 0.0000
H 4.193 5.176 -3.495 0.000 0.000 0.000 0.0002 0.0001 -0.0001 0.0000
H 5.189 1.012 -5.411 0.000 0.000 0.000 0.0001 0.0003 0.0000 0.0000
H 4.991 -5.222 -6.536 0.000 0.000 0.000 0.0000 -0.0019 -0.0004 0.0000
H -0.134 -2.546 -0.526 0.000 0.000 0.000 0.0002 -0.0002 -0.0002 0.0000

Sum of the work: 0.0143 hartree. Energy above the relaxed shape: 0.0164 hartree

O=CN(Cc1cccs1)C[N+](=O)[O-]

21
positions, displacements, forces, work
O 3.312 -0.433 6.162 0.105 -0.011 -0.021 -0.0219 -0.0310 -0.0596 0.0004
C 1.927 -1.489 4.588 0.272 -0.109 -0.220 -0.0447 0.0189 0.0668 0.0145
N 0.695 -0.206 2.415 -0.131 0.127 -0.171 0.2719 0.0384 0.2272 0.0348
C -1.128 -1.219 1.628 0.185 0.192 0.403 -0.2479 -0.2094 -0.2192 0.0872
C -0.806 -1.590 -1.584 0.063 -0.060 -0.024 -0.0552 0.0528 0.0358 0.0038
C -2.438 -0.140 -3.207 -0.191 0.221 0.201 0.0989 -0.0970 -0.0409 0.0243
C -1.579 -0.879 -5.837 -0.268 -0.026 0.042 0.0383 0.0139 0.0226 0.0048
C 0.716 -2.206 -6.028 -0.052 0.172 -0.180 -0.1624 0.0880 0.2361 0.0095
S 1.725 -3.124 -2.652 0.130 0.102 0.183 -0.0135 0.0109 -0.0662 0.0064
C 1.714 2.095 2.142 0.010 0.001 0.209 -0.2894 -0.0472 -0.3099 0.0339
N 0.048 4.059 2.617 0.080 -0.125 -0.278 -0.1388 0.1554 0.0947 0.0284
O -1.820 3.608 4.094 0.020 0.006 -0.099 0.0349 -0.0365 -0.0299 -0.0017
O 0.129 6.528 2.214 -0.418 0.214 -0.031 0.0484 -0.0811 -0.0293 0.0183
H 0.580 -3.229 5.209 -0.206 -0.003 0.019 0.0414 0.0257 -0.0228 0.0045
H -1.767 -3.424 2.014 -0.133 -0.135 0.006 0.0311 0.0572 0.0124 0.0059
H -2.886 -0.438 1.232 0.123 -0.148 -0.341 -0.0349 0.0345 0.0255 0.0090
H -4.090 0.831 -2.853 -0.222 0.023 0.147 -0.0282 0.0189 0.0144 -0.0044
H -2.271 0.090 -7.493 -0.140 0.194 0.094 -0.0071 -0.0051 -0.0037 0.0002
H 1.664 -2.816 -7.267 -0.203 0.221 0.161 0.1306 -0.0825 -0.1810 0.0369
H 3.075 2.450 2.810 -0.443 -0.014 -0.004 0.3456 0.0710 0.1755 0.0774
H 1.978 2.272 -0.189 0.197 -0.101 -0.089 0.0027 0.0043 0.0514 0.0022

Sum of the work: 0.3962 hartree. Energy above the relaxed shape: 0.3676 hartree